Bonds broken and formed, calculated (gas phase, 298.15 K, bond dissociation enthalpies in kJ/mol, ±2 kJ/mol)

COCCC(C)CO + O -> COCO + CC(C)CO; broken C-C in COCCC(C)CO 369.5, O-H in O 496.4; formed C-O in COCO 408.7, C-H in CC(C)CO 424.8; ΔH 865.9 - 833.5 = 32.4 kJ/mol